Calculated conformers of O=C[C@@H]1CC[C@H]([C@H]2CO2)C1=O (gas phase, atoms numbered as in the SMILES, hydrogens last, machine-learned potential, ±0.1 kcal/mol)

| conformer | shape | energy above the lowest (kcal/mol) |
| --- | --- | --- |
| 1 | O1-C2-C3-C4 -17°; C5-C6-C7-C8 -153° | 0.00 |
| 2 | O1-C2-C3-C4 -8°; C5-C6-C7-C8 -143° | 0.34 |
| 3 | O1-C2-C3-C4 -120°; C5-C6-C7-C8 -151° | 0.78 |
| 4 | O1-C2-C3-C4 -4°; C5-C6-C7-C8 -18° | 1.25 |
| 5 | O1-C2-C3-C4 -3°; C5-C6-C7-C8 83° | 1.59 |